A relaxed molecule, calculated positions (Å). Atoms in the order of the SMILES, hydrogens last

atom x y z
C1 -1.083 -1.485 -3.770
C2 -0.677 -1.433 -2.502
C3 -0.662 -0.203 -1.651
C4 0.760 0.125 -1.187
C5 0.794 1.354 -0.284
C6 -0.132 1.219 0.925
C7 0.387 0.213 1.937
O8 1.637 0.655 2.421
C9 2.173 -0.243 3.361
C10 -1.548 0.861 0.468
C11 -1.583 -0.367 -0.439
H12 -1.069 -2.408 -4.330
H13 -1.439 -0.598 -4.279
H14 -0.325 -2.343 -2.022
H15 -1.030 0.638 -2.250
H16 1.400 0.281 -2.056
H17 1.167 -0.743 -0.657
H18 0.476 2.225 -0.866
H19 1.812 1.548 0.054
H20 -0.165 2.180 1.443
H21 -0.324 0.124 2.769
H22 0.498 -0.785 1.495
H23 3.121 0.166 3.701
H24 2.345 -1.228 2.916
H25 1.505 -0.362 4.221
H26 -2.195 0.706 1.334
H27 -1.957 1.712 -0.082
H28 -2.604 -0.551 -0.780
H29 -1.277 -1.259 0.117

SMILES: C=C[C@@H]1CC[C@H](COC)CC1